Bond strengths of CCN1CCC(Cc2ccccc2)C1, computed (gas phase, 298.15 K, ±0.6 kcal/mol):

bond: radicals formed, bond dissociation enthalpy (kcal/mol)
C-C: [CH3] + [CH2]N1CCC(Cc2ccccc2)C1, 81.9
C-N: [CH2]C + c1ccc(CC2CC[N]C2)cc1, 78.0
C-C: CCN1C[CH]CC1 + [CH2]c1ccccc1, 75.7
C-C: [CH2]C1CCN(CC)C1 + [c]1ccccc1, 103.6
C-H: [CH2]CN1CCC(Cc2ccccc2)C1 + [H], 101.5
C-H: C[CH]N1CCC(Cc2ccccc2)C1 + [H], 92.3
C-H: CCN1[CH]CC(Cc2ccccc2)C1 + [H], 90.9
C-H: CCN1C[CH]C(Cc2ccccc2)C1 + [H], 97.9
C-H: CCN1CC[C](Cc2ccccc2)C1 + [H], 96.3
C-H: CCN1CCC([CH]c2ccccc2)C1 + [H], 90.2
C-H: CCN1CCC(Cc2[c]cccc2)C1 + [H], 112.3
C-H: CCN1CCC(Cc2c[c]ccc2)C1 + [H], 112.4
C-H: CCN1CCC(Cc2cc[c]cc2)C1 + [H], 112.8
C-H: CCN1[CH]C(Cc2ccccc2)CC1 + [H], 90.9